Conformers of C#C[C@@H]1NC[C@@](C#Cc2cn[nH]n2)(C(C)C)CCCS1 (computed, isolated molecules, atoms numbered as in the SMILES, hydrogens last, from a machine-learned potential, ±0.004 eV):

conformer,shape,energy above the lowest (eV)
1,C5-C6-C14-C15 178°,0.000
2,C5-C6-C14-C15 -54°,0.060
3,C5-C6-C14-C15 66°,0.068
4,C5-C6-C14-C15 -55°,0.074
5,C5-C6-C14-C15 63°,0.083